Distorted molecules: calculated positions (Å) and forces (eV/Å, ±0.009); atoms in the order of the SMILES, hydrogens last

C=CC1=C[C@H]1SC:

Energy above the relaxed shape: 5.055 eV

15
positions, forces
C -1.986 1.127 1.825 -6.121 4.057 -8.575
C -2.244 1.165 0.282 8.684 -5.504 7.597
C -1.067 0.455 -0.520 -6.467 2.295 8.981
C -0.508 0.191 -1.547 0.720 -3.336 8.016
C -0.028 -0.581 -0.195 1.623 4.524 -1.781
S 1.606 0.057 0.418 -0.972 -0.621 -0.016
C 2.791 -0.994 -0.448 1.478 8.476 -3.491
H -1.326 0.425 2.064 2.548 -2.470 1.879
H -2.812 1.754 2.270 1.629 -1.216 0.575
H -2.764 1.776 -0.233 -4.040 4.208 -3.005
H -0.282 0.183 -2.383 3.486 0.016 -13.805
H -0.205 -1.549 0.092 -0.845 -2.195 0.080
H 2.856 -0.748 -1.618 -0.231 -0.592 2.566
H 3.763 -0.758 -0.005 -0.057 0.440 -0.200
H 2.712 -1.910 -0.291 -1.438 -8.083 1.178

Bond to hydrogen, length, relaxed length, force on H away from its neighbour:
C1–H8 0.993 1.082 3.893
C1–H9 1.128 1.080 -1.641
C2–H10 0.953 1.083 6.524
C4–H11 0.866 1.073 14.236
C5–H12 1.025 1.088 2.241
C7–H13 1.197 1.088 -2.642
C7–H14 1.094 1.086 -0.037
C7–H15 0.933 1.088 8.258

C[S@](=O)[C@@H]1CC[C@@H](S)C1=O:

Energy above the relaxed shape: 3.048 eV

20
positions, forces
C 0.394 -0.607 -2.848 1.905 4.613 -2.540
S 0.280 0.800 -1.762 0.335 2.314 -0.969
O 1.642 1.152 -1.238 -0.777 -0.786 -0.045
C -0.767 0.168 -0.411 2.155 -1.308 -1.255
C -0.832 1.251 0.584 -8.171 3.218 -0.985
C 0.105 1.006 1.569 7.017 5.438 1.885
C 0.470 -0.321 1.587 0.967 -8.401 0.382
S -0.625 -1.250 2.874 -0.545 5.230 1.050
C 0.003 -0.983 0.191 1.721 0.271 2.172
O 0.353 -2.077 -0.237 -1.037 1.802 0.479
H 1.088 -0.264 -3.711 -0.978 -0.682 1.655
H -0.548 -0.716 -3.232 -2.403 -0.888 -0.823
H 0.767 -1.282 -2.236 1.687 -4.026 1.962
H -1.623 -0.229 -0.833 -1.996 -0.178 -1.023
H -0.959 2.342 0.167 0.897 -2.105 0.501
H -1.919 1.172 1.115 1.989 -0.094 -1.210
H 0.129 1.581 2.492 -1.068 -0.440 0.366
H 1.126 1.500 1.201 -1.554 -0.759 0.118
H 1.493 -0.730 1.815 -0.876 1.170 -0.199
H -0.533 -2.428 2.600 0.729 -4.391 -1.519

Bond to hydrogen, length, relaxed length, force on H away from its neighbour:
C1–H11 1.159 1.087 -2.019
C1–H12 1.023 1.089 2.616
C1–H13 0.985 1.087 4.619
C4–H14 1.034 1.090 2.139
C5–H15 1.175 1.090 -2.230
C5–H16 1.212 1.090 -2.307
C6–H17 1.088 1.088 0.054
C6–H18 1.192 1.088 -1.681
C7–H19 1.125 1.086 -1.262
S8–H20 1.213 1.340 4.663

C=C[C@H](N/C=C/CC#N)[C@H]1CO1:

Energy above the relaxed shape: 1.502 eV

24
positions, forces
C -2.318 0.287 1.022 -1.460 -0.875 0.316
C -1.519 0.752 0.027 -1.136 -4.314 2.168
C -0.642 -0.215 -0.796 -3.404 0.822 1.352
N 0.640 0.317 -0.856 -0.678 0.175 -4.431
C 1.514 0.195 0.096 3.441 -0.384 4.097
C 1.245 -0.138 1.369 -0.888 0.096 0.773
C 2.314 -0.155 2.443 -0.744 -4.434 -2.694
C 2.395 -1.510 3.117 0.424 -0.761 0.271
N 2.513 -2.561 3.630 -0.312 1.806 -0.861
C -1.325 -0.275 -2.159 -1.904 -0.389 -0.576
C -1.133 0.809 -3.151 -2.441 -2.834 -0.884
O -0.521 -0.538 -3.286 0.214 1.104 -0.131
H -2.494 -0.804 1.302 0.738 1.294 -0.870
H -3.063 0.882 1.616 1.266 -0.002 -0.762
H -1.395 1.754 0.006 0.487 3.096 -0.874
H -0.756 -1.183 -0.276 0.491 0.009 -0.316
H 1.029 0.041 -1.733 0.421 0.226 -0.835
H 2.584 0.409 -0.127 -0.974 -0.142 -0.264
H 0.190 -0.266 1.693 1.014 -0.072 -0.217
H 2.135 0.508 3.148 -0.840 3.211 3.364
H 3.241 0.052 1.990 1.341 0.173 -0.419
H -2.377 -0.803 -2.213 2.243 0.968 0.536
H -1.934 1.026 -3.893 0.649 -0.480 0.671
H -0.548 1.618 -2.950 2.052 1.708 0.585

Bond to hydrogen, length, relaxed length, force on H away from its neighbour:
C1–H13 1.140 1.083 -1.566
C1–H14 1.123 1.080 -1.244
C2–H15 1.010 1.084 3.150
C3–H16 1.105 1.098 -0.207
N4–H17 0.998 1.011 0.835
C5–H18 1.114 1.084 -0.910
C6–H19 1.111 1.080 -1.018
C7–H20 0.984 1.092 4.726
C7–H21 1.052 1.090 1.396
C10–H22 1.178 1.083 -2.461
C11–H23 1.113 1.082 -1.008
C11–H24 1.018 1.083 2.651

CO/C(CCc1ccccc1)=N/CC=O:

Energy above the relaxed shape: 0.632 eV

30
positions, forces
C 2.544 -2.490 0.226 -0.013 -2.872 -0.650
O 1.540 -2.136 1.116 -0.747 -0.478 0.654
C 1.200 -0.858 1.160 1.082 2.375 -1.562
C 0.048 -0.620 2.038 -1.812 0.759 1.029
C -1.321 -1.035 1.396 1.791 -1.245 -0.860
C -1.570 -0.237 0.183 -0.205 1.293 -2.084
C -2.188 1.035 0.267 0.109 -0.519 -0.805
C -2.394 1.820 -0.901 0.663 -0.545 2.301
C -1.911 1.382 -2.095 -1.224 1.655 -2.188
C -1.373 0.151 -2.212 2.028 -2.463 -1.830
C -1.123 -0.646 -1.124 -0.755 -0.689 2.384
N 1.849 0.011 0.441 -0.755 -2.146 0.970
C 1.468 1.378 0.429 0.632 0.853 0.487
C 1.411 1.876 -0.981 0.154 2.107 -0.914
O 1.179 3.048 -1.284 0.146 -1.733 0.583
H 2.635 -3.629 0.316 -0.006 1.693 -0.081
H 3.454 -2.019 0.450 1.251 0.584 0.445
H 2.305 -2.254 -0.797 -0.325 0.205 -0.340
H 0.164 -1.207 2.939 0.165 -0.090 0.251
H -0.067 0.450 2.341 0.432 -0.875 -0.268
H -2.132 -0.933 2.063 -0.675 0.237 1.059
H -1.246 -2.111 1.133 -0.087 0.543 0.131
H -2.521 1.396 1.237 -0.025 0.003 -0.149
H -2.799 2.792 -0.778 -0.453 0.642 -0.084
H -2.068 1.964 -3.029 0.177 -0.269 0.937
H -1.014 -0.264 -3.196 -0.577 0.786 1.003
H -0.694 -1.655 -1.205 -0.082 0.576 -0.174
H 0.531 1.659 0.894 -0.353 -0.093 0.193
H 2.261 1.955 0.956 -0.421 -0.113 -0.404
H 1.672 1.149 -1.760 -0.118 -0.179 -0.036

Bond to hydrogen, length, relaxed length, force on H away from its neighbour:
C1–H16 1.146 1.085 -1.689
C1–H17 1.049 1.087 1.443
C1–H18 1.077 1.089 0.440
C4–H19 1.082 1.089 0.276
C4–H20 1.118 1.088 -0.954
C5–H21 1.055 1.091 1.211
C5–H22 1.110 1.090 -0.563
C7–H23 1.087 1.083 -0.124
C8–H24 1.060 1.082 0.752
C9–H25 1.112 1.080 -0.953
C10–H26 1.127 1.082 -1.349
C11–H27 1.099 1.083 -0.548
C13–H28 1.083 1.091 0.364
C13–H29 1.113 1.094 -0.550
C14–H30 1.097 1.104 0.116